Distorted molecules, computed positions (Å) and forces (eV/Å, ±0.009). Atoms in the order of the SMILES, hydrogens last

## CC(=O)/C=C(\O)S(C)(=O)=O

Energy above the relaxed shape: 4.838 eV

Positions:
C1 -1.837 -1.706 -2.017
C2 -1.214 -0.491 -1.323
O3 -1.678 0.728 -1.734
C4 -0.167 -0.666 -0.505
C5 0.537 0.481 0.045
O6 -0.091 1.652 -0.216
S7 1.890 0.334 0.946
C8 1.260 1.405 2.453
O9 1.963 -0.974 1.426
O10 2.877 1.010 0.196
H11 -2.565 -1.354 -2.934
H12 -2.334 -2.405 -1.338
H13 -1.179 -2.284 -2.695
H14 0.203 -1.454 -0.205
H15 -0.737 1.728 -0.858
H16 1.041 2.317 2.168
H17 0.566 1.031 2.846
H18 2.202 1.499 3.068

Forces:
C1 -1.565 0.836 -3.018
C2 -4.631 3.581 -5.266
O3 1.441 -4.699 1.616
C4 1.752 9.483 1.461
C5 -8.828 -1.013 -5.611
O6 6.364 0.732 5.103
S7 0.007 4.110 4.034
C8 13.523 1.060 -5.200
O9 0.655 -2.389 0.344
O10 1.342 0.148 -0.144
H11 1.160 -0.436 2.887
H12 0.001 0.249 -0.121
H13 0.561 0.241 1.076
H14 3.068 -8.262 2.271
H15 -2.827 -1.427 -2.943
H16 -0.974 4.425 -1.997
H17 -9.881 -6.200 5.835
H18 -1.166 -0.437 -0.326

## CC(=O)ONC(=O)N[N+](=O)[O-]

Energy above the relaxed shape: 8.140 eV

Positions:
C1 -1.271 2.546 1.064
C2 -0.436 1.406 0.574
O3 0.469 1.170 1.014
O4 -0.904 0.976 -0.480
N5 -0.135 -0.159 -1.146
C6 -0.272 -1.119 -0.200
O7 -1.051 -1.414 0.736
N8 0.800 -2.163 -0.340
N9 1.851 -2.181 -1.075
O10 2.654 -2.917 -0.739
O11 2.237 -0.946 -1.633
H12 -2.164 1.875 1.608
H13 -1.958 3.058 0.157
H14 -0.995 3.135 1.620
H15 0.639 0.027 -1.412
H16 0.633 -3.098 0.237

Forces:
C1 -12.127 -11.327 -11.371
C2 -16.248 10.070 -4.468
O3 22.525 -6.907 11.263
O4 -3.230 -3.480 -8.990
N5 -15.523 -1.433 7.259
C6 0.610 -4.586 2.361
O7 1.904 2.000 -3.448
N8 -5.846 -1.550 2.348
N9 2.009 9.015 -0.576
O10 4.428 -5.480 -0.280
O11 -1.964 -3.783 0.226
H12 1.971 1.955 -0.990
H13 2.095 -1.266 2.410
H14 5.997 10.451 10.091
H15 12.925 3.471 -4.196
H16 0.473 2.851 -1.639

## C(/C=C\C1CC1)=C/C=C/C1CC1

Energy above the relaxed shape: 0.314 eV

Positions:
C1 1.099 -0.154 -0.468
C2 0.802 1.211 -0.015
C3 1.651 2.233 -0.175
C4 3.027 2.210 -0.746
C5 4.160 2.747 0.035
C6 4.044 1.256 -0.150
C7 0.284 -1.206 -0.325
C8 -1.096 -1.171 0.174
C9 -1.870 -2.250 0.277
C10 -3.317 -2.298 0.716
C11 -4.172 -1.029 0.741
C12 -4.399 -2.069 -0.261
H13 2.075 -0.352 -0.861
H14 -0.177 1.405 0.390
H15 1.319 3.237 0.151
H16 3.090 2.385 -1.809
H17 3.924 3.171 1.017
H18 4.890 3.316 -0.515
H19 4.747 0.776 -0.799
H20 3.741 0.682 0.716
H21 0.577 -2.142 -0.695
H22 -1.531 -0.213 0.567
H23 -1.515 -3.193 -0.117
H24 -3.474 -3.035 1.503
H25 -3.687 -0.105 0.428
H26 -4.824 -0.941 1.628
H27 -5.256 -2.695 -0.162
H28 -4.141 -1.826 -1.315

Forces:
C1 -0.060 0.582 0.748
C2 0.356 -0.762 -0.740
C3 -0.006 1.359 0.306
C4 -0.590 -0.881 0.039
C5 0.000 0.595 0.836
C6 -0.020 0.530 0.050
C7 -1.656 0.879 0.239
C8 0.023 1.351 0.809
C9 -1.254 -0.439 -0.387
C10 1.677 0.623 0.371
C11 0.456 0.433 1.713
C12 -0.410 -0.334 -2.014
H13 0.345 0.140 -0.245
H14 -0.085 0.046 0.163
H15 0.080 -0.609 -0.165
H16 -0.028 -0.117 -0.171
H17 0.152 -0.296 -0.343
H18 0.257 -0.132 -0.011
H19 0.184 -0.152 -0.208
H20 -0.049 0.071 -0.141
H21 0.570 -1.220 -0.377
H22 0.649 -0.898 -0.503
H23 0.266 -0.194 0.099
H24 -0.284 0.218 -0.234
H25 -0.218 -0.298 0.096
H26 0.264 0.028 -0.846
H27 -0.540 -0.230 -0.045
H28 -0.083 -0.290 0.962